Proton affinities of CCOC(F)(F)[Si](C)(CC#N)c1cc(F)sn1 (calculated, gas phase, 298.15 K, ±0.6 kcal/mol)

ion formed	atom	proton affinity (kcal/mol)
CCOC(F)(F)[Si](C)(CC#N)c1cc(F)s[nH+]1	N	215.8
CCOC(F)(F)[Si](C)(CC#[NH+])c1cc(F)sn1	N	202.6